# Computed isomers (isolated molecules, 298.15 K)

## C7H15N (±0.18 kcal/mol)

{"isomer": "C/N=C/CC(C)(C)C", "relative_enthalpy_kcal_per_mol": 0.0}
{"isomer": "C/N=C\\CC(C)(C)C", "relative_enthalpy_kcal_per_mol": 3.4}

## C9H11NO2 (±0.5 kcal/mol)

{"isomer": "COC(=O)Cc1ccc(N)cc1", "relative_enthalpy_kcal_per_mol": 0.0}
{"isomer": "NCOC(=O)Cc1ccccc1", "relative_enthalpy_kcal_per_mol": 0.1}
{"isomer": "C=CCC(=O)NCc1ccco1", "relative_enthalpy_kcal_per_mol": 29.0}
{"isomer": "Cc1ccc(CC(=O)NO)cc1", "relative_enthalpy_kcal_per_mol": 29.6}
{"isomer": "O=C(CCc1ccccc1)NO", "relative_enthalpy_kcal_per_mol": 31.0}
{"isomer": "CC#CCC(=O)O[C@H](C)CC#N", "relative_enthalpy_kcal_per_mol": 40.8}
{"isomer": "C#CCCC(=O)O[C@H](C)CC#N", "relative_enthalpy_kcal_per_mol": 42.7}
{"isomer": "C#CC[C@H](C)OC(=O)CCC#N", "relative_enthalpy_kcal_per_mol": 43.0}

## C11H12O2 (±0.2 kcal/mol)

{"isomer": "CO/C=C/C=C\\Oc1ccccc1", "relative_enthalpy_kcal_per_mol": 0.0}
{"isomer": "CO/C=C/C=C/Oc1ccccc1", "relative_enthalpy_kcal_per_mol": 1.1}
{"isomer": "CO/C=C\\C=C/Oc1ccccc1", "relative_enthalpy_kcal_per_mol": 1.3}
{"isomer": "CO/C=C\\C=C\\Oc1ccccc1", "relative_enthalpy_kcal_per_mol": 2.1}

## C6H9NO (±0.18 kcal/mol)

{"isomer": "C#CC/N=C(\\C)OC", "relative_enthalpy_kcal_per_mol": 0.0}
{"isomer": "C#CC/N=C(/C)OC", "relative_enthalpy_kcal_per_mol": 4.6}

## C9H9F3 (±0.5 kcal/mol)

{"isomer": "C[C@H](c1ccccc1)C(F)(F)F", "relative_enthalpy_kcal_per_mol": 0.0}
{"isomer": "CCc1ccccc1C(F)(F)F", "relative_enthalpy_kcal_per_mol": 2.8}

## C8H14O4 (±0.2 kcal/mol)

{"isomer": "CO[C@]1(CCO)CO[C@H](C=O)C1", "relative_enthalpy_kcal_per_mol": 0.0}
{"isomer": "CO[C@]1(CCO)CO[C@@H](C=O)C1", "relative_enthalpy_kcal_per_mol": 0.9}